Geometry and vibrations, computed (gas phase, Å, at the energy minimum)

**C1CC[C@@]23SCO[C@@H]2CC[C@@H]3C1, C10H16OS**

Frequencies (harmonic, cm-1): 84, 144, 188, 221, 250, 287, 296, 355, 409, 439, 465, 488, 517, 563, 579, 598, 688, 759, 780, 818, 855, 870, 909, 912, 949, 956, 975, 979, 1017, 1037, 1063, 1079, 1089, 1106, 1115, 1141, 1169, 1177, 1211, 1224, 1241, 1253, 1275, 1289, 1293, 1315, 1324, 1334, 1351, 1361, 1370, 1375, 1380, 1384, 1411, 1484, 1487, 1493, 1494, 1502, 1507, 1518, 2958, 3010, 3018, 3024, 3030, 3031, 3052, 3059, 3075, 3079, 3084, 3089, 3091, 3101, 3116, 3138
Zero-point energy: 653 kJ/mol
Entropy at 298.15 K (vibrations below 60 cm^-1 counted as 60): 406.0 J/(mol K)
Rotational constants (GHz): 1.375, 0.792, 0.670

28
C1CC[C@@]23SCO[C@@H]2CC[C@@H]3C1
C 1.44 2.13 -0.66
C 1.40 1.90 0.85
C 0.10 1.25 1.31
C -0.13 -0.04 0.53
S 1.17 -1.26 0.98
C -0.08 -2.50 1.45
O -1.25 -1.80 1.76
C -1.45 -0.81 0.77
C -1.85 -1.37 -0.61
C -0.70 -1.02 -1.58
C -0.16 0.26 -0.97
C 1.14 0.86 -1.46
H 2.41 2.54 -0.95
H 0.69 2.89 -0.92
H 2.24 1.26 1.14
H 1.55 2.85 1.37
H -0.74 1.93 1.11
H 0.12 1.05 2.38
H 0.25 -3.05 2.33
H -0.24 -3.19 0.62
H -2.21 -0.15 1.18
H -2.77 -0.88 -0.94
H -2.06 -2.43 -0.54
H -1.04 -0.89 -2.61
H 0.07 -1.79 -1.57
H -0.94 1.03 -1.10
H 1.95 0.13 -1.33
H 1.09 1.09 -2.53

**C1CC[C@@]23SCO[C@H]2CC[C@H]3C1, C10H16OS**

Frequencies (harmonic, cm-1): 96, 135, 176, 192, 222, 267, 286, 362, 368, 449, 468, 476, 495, 568, 595, 630, 661, 720, 807, 824, 844, 878, 905, 924, 940, 946, 963, 983, 1022, 1046, 1055, 1064, 1082, 1125, 1139, 1164, 1168, 1185, 1196, 1231, 1241, 1253, 1278, 1289, 1306, 1316, 1328, 1333, 1357, 1365, 1375, 1382, 1389, 1408, 1433, 1486, 1487, 1492, 1500, 1509, 1515, 1523, 2969, 3021, 3023, 3027, 3039, 3045, 3048, 3064, 3066, 3078, 3082, 3084, 3103, 3107, 3132, 3133
Zero-point energy: 653 kJ/mol
Entropy at 298.15 K (vibrations below 60 cm^-1 counted as 60): 409.5 J/(mol K)
Rotational constants (GHz): 1.295, 0.810, 0.645

28
C1CC[C@@]23SCO[C@H]2CC[C@H]3C1
C 1.86 0.97 1.36
C 1.70 1.46 -0.08
C 0.91 0.45 -0.89
C -0.50 0.29 -0.31
S -1.57 1.64 -0.88
C -2.07 0.58 -2.34
O -1.44 -0.69 -2.24
C -1.26 -0.91 -0.86
C -0.48 -2.11 -0.36
C -0.05 -1.62 1.05
C -0.43 -0.11 1.16
C 0.50 0.74 2.01
H 2.43 1.70 1.95
H 2.44 0.05 1.35
H 2.68 1.63 -0.54
H 1.18 2.42 -0.09
H 1.44 -0.51 -0.86
H 0.84 0.74 -1.94
H -1.76 1.04 -3.28
H -3.15 0.48 -2.31
H -2.24 -0.92 -0.37
H -1.10 -3.01 -0.32
H 0.37 -2.32 -1.00
H 1.02 -1.75 1.19
H -0.54 -2.19 1.84
H -1.44 -0.04 1.58
H 0.03 1.71 2.18
H 0.63 0.28 2.99

**C1CC[C@@H]2[C@@H](C1)[C@@H]1CCC[C@@H]21, C11H18**

Frequencies (harmonic, cm-1): 101, 152, 153, 209, 267, 295, 354, 393, 451, 464, 517, 527, 638, 646, 756, 803, 830, 844, 855, 878, 901, 928, 943, 953, 962, 985, 1007, 1028, 1074, 1076, 1088, 1106, 1125, 1154, 1167, 1194, 1201, 1209, 1218, 1246, 1250, 1265, 1268, 1270, 1289, 1294, 1312, 1321, 1334, 1350, 1370, 1372, 1380, 1396, 1416, 1460, 1489, 1490, 1490, 1498, 1504, 1506, 1517, 2992, 2995, 3000, 3015, 3017, 3021, 3024, 3026, 3050, 3052, 3065, 3070, 3071, 3074, 3080, 3093, 3104, 3119
Zero-point energy: 708 kJ/mol
Entropy at 298.15 K (vibrations below 60 cm^-1 counted as 60): 385.8 J/(mol K)
Rotational constants (GHz): 2.579, 0.719, 0.600

29
C1CC[C@@H]2[C@@H](C1)[C@@H]1CCC[C@@H]21
C -2.39 0.41 1.69
C -2.24 1.71 0.89
C -0.80 2.03 0.46
C -0.31 0.79 -0.26
C -0.38 -0.47 0.64
C -1.81 -0.83 0.99
C 0.61 -1.10 -0.36
C 1.88 -1.92 -0.34
C 2.69 -1.23 -1.49
C 2.00 0.15 -1.82
C 1.12 0.31 -0.60
H -3.45 0.25 1.92
H -1.89 0.53 2.65
H -2.65 2.54 1.48
H -2.86 1.64 -0.01
H -0.78 2.92 -0.17
H -0.18 2.22 1.33
H -0.95 0.60 -1.13
H 0.16 -0.24 1.57
H -1.88 -1.70 1.65
H -2.37 -1.06 0.08
H 0.03 -1.38 -1.25
H 1.75 -2.99 -0.52
H 2.40 -1.81 0.61
H 3.72 -1.07 -1.19
H 2.70 -1.86 -2.38
H 1.39 0.07 -2.73
H 2.74 0.94 -1.98
H 1.76 0.57 0.26

**C1CC[C@@H]2[C@@H](C1)[C@H]1CCC[C@@H]21, C11H18**

Frequencies (harmonic, cm-1): 108, 126, 196, 205, 278, 297, 358, 405, 442, 488, 504, 577, 668, 689, 791, 807, 831, 835, 847, 859, 899, 917, 930, 942, 969, 975, 1020, 1042, 1060, 1074, 1074, 1085, 1118, 1155, 1157, 1179, 1189, 1207, 1221, 1232, 1256, 1260, 1273, 1291, 1305, 1311, 1322, 1328, 1332, 1348, 1353, 1371, 1374, 1379, 1409, 1437, 1490, 1490, 1493, 1497, 1500, 1506, 1513, 2992, 3003, 3017, 3020, 3023, 3023, 3037, 3042, 3043, 3064, 3069, 3070, 3073, 3078, 3080, 3093, 3097, 3106
Zero-point energy: 709 kJ/mol
Entropy at 298.15 K (vibrations below 60 cm^-1 counted as 60): 388.8 J/(mol K)
Rotational constants (GHz): 2.311, 0.803, 0.675

29
C1CC[C@@H]2[C@@H](C1)[C@H]1CCC[C@@H]21
C -1.31 -0.27 2.49
C -0.89 -1.67 2.01
C -0.97 -1.86 0.48
C -0.19 -0.71 -0.11
C -0.77 0.64 0.32
C -0.59 0.89 1.80
C -0.10 1.27 -0.93
C 1.39 1.62 -0.88
C 1.94 1.02 -2.18
C 1.24 -0.35 -2.30
C -0.09 -0.17 -1.56
H -2.39 -0.16 2.32
H -1.17 -0.22 3.57
H -1.49 -2.42 2.52
H 0.15 -1.85 2.31
H -2.01 -1.82 0.15
H -0.57 -2.84 0.20
H 0.83 -0.78 0.28
H -1.84 0.61 0.10
H -1.02 1.84 2.12
H 0.47 0.90 2.06
H -0.67 2.04 -1.45
H 1.56 2.70 -0.81
H 1.87 1.16 -0.02
H 1.64 1.65 -3.02
H 3.03 0.94 -2.19
H 1.10 -0.64 -3.34
H 1.83 -1.13 -1.82
H -0.98 -0.40 -2.15

**C1CC[C@@H]2[C@@H](C1)[C@H]1NCO[C@@H]21, C9H15NO**

Frequencies (harmonic, cm-1): 111, 123, 189, 209, 276, 294, 363, 408, 452, 502, 524, 625, 687, 742, 795, 830, 834, 839, 894, 915, 936, 947, 957, 1004, 1024, 1047, 1071, 1075, 1104, 1119, 1138, 1156, 1166, 1183, 1201, 1221, 1226, 1244, 1255, 1263, 1292, 1300, 1322, 1335, 1341, 1356, 1371, 1378, 1398, 1413, 1429, 1454, 1491, 1492, 1501, 1508, 1553, 2944, 2995, 3018, 3022, 3024, 3032, 3033, 3052, 3072, 3074, 3081, 3085, 3092, 3097, 3554
Zero-point energy: 616 kJ/mol
Entropy at 298.15 K (vibrations below 60 cm^-1 counted as 60): 385.6 J/(mol K)
Rotational constants (GHz): 2.395, 0.828, 0.697

26
C1CC[C@@H]2[C@@H](C1)[C@H]1NCO[C@@H]21
C 2.12 1.39 0.24
C 2.21 0.60 -1.08
C 1.55 -0.79 -1.04
C 0.16 -0.55 -0.52
C 0.16 0.11 0.86
C 0.70 1.52 0.81
C -1.26 -0.44 1.08
N -2.34 0.27 0.39
C -3.07 -0.78 -0.31
O -2.08 -1.67 -0.81
C -0.93 -1.51 0.00
H 2.56 2.38 0.09
H 2.74 0.89 0.99
H 1.72 1.18 -1.87
H 3.26 0.51 -1.36
H 1.57 -1.25 -2.03
H 2.10 -1.45 -0.36
H -0.36 0.13 -1.21
H 0.81 -0.49 1.51
H 0.73 2.00 1.79
H 0.07 2.13 0.16
H -1.53 -0.77 2.09
H -2.93 0.77 1.03
H -3.75 -1.34 0.35
H -3.63 -0.38 -1.15
H -0.58 -2.47 0.37

**C1CC[C@@H]2[C@@H](C1)[C@H]1NCO[C@H]21, C9H15NO**

Frequencies (harmonic, cm-1): 115, 126, 177, 207, 276, 313, 321, 334, 468, 487, 504, 656, 714, 735, 755, 796, 811, 828, 868, 905, 905, 939, 944, 981, 1003, 1049, 1065, 1068, 1106, 1120, 1160, 1175, 1179, 1191, 1199, 1210, 1231, 1255, 1269, 1281, 1329, 1334, 1344, 1359, 1367, 1370, 1375, 1405, 1439, 1445, 1464, 1492, 1497, 1508, 1509, 1513, 1523, 2952, 3013, 3028, 3029, 3033, 3039, 3044, 3049, 3075, 3079, 3081, 3093, 3099, 3139, 3493
Zero-point energy: 618 kJ/mol
Entropy at 298.15 K (vibrations below 60 cm^-1 counted as 60): 388.3 J/(mol K)
Rotational constants (GHz): 2.658, 0.724, 0.609

26
C1CC[C@@H]2[C@@H](C1)[C@H]1NCO[C@H]21
C -0.11 2.01 1.68
C -1.47 1.27 1.80
C -1.89 0.37 0.61
C -0.63 -0.41 0.34
C 0.47 0.58 -0.12
C 1.09 1.21 1.10
C 0.80 -0.44 -1.29
N 1.80 -1.21 -2.04
C 0.87 -2.23 -2.57
O -0.34 -2.35 -1.71
C -0.00 -1.50 -0.64
H 0.14 2.41 2.66
H -0.26 2.88 1.02
H -2.24 2.01 2.01
H -1.42 0.61 2.68
H -2.18 0.97 -0.26
H -2.74 -0.24 0.90
H -0.35 -0.81 1.32
H 0.01 1.42 -0.65
H 1.44 0.46 1.81
H 1.91 1.90 0.89
H 0.16 -0.04 -2.08
H 2.43 -1.66 -1.38
H 1.36 -3.20 -2.61
H 0.51 -1.93 -3.55
H 0.63 -2.07 0.05